Bond dissociation enthalpies (calculated, gas phase, 298.15 K, machine-learned potential, ±0.03 eV)

CCOc1cnc(C(=O)OCN(C)C)c(C(C)F)c1:

bond: radicals formed | bond dissociation enthalpy (eV)
C-H: CCOc1[c]c(C(C)F)c(C(=O)OCN(C)C)nc1 + [H] (hydrogen atom) | 4.901
C-H: CCOc1[c]nc(C(=O)OCN(C)C)c(C(C)F)c1 + [H] (hydrogen atom) | 4.565
C-F: C[CH]c1cc(OCC)cnc1C(=O)OCN(C)C + [F] (fluorine atom) | 4.546
C-C: CCOc1c[c]c(C(=O)OCN(C)C)nc1 + C[CH]F | 4.482
C-H: [CH2]C(F)c1cc(OCC)cnc1C(=O)OCN(C)C + [H] (hydrogen atom) | 4.475
C-O: CC[O] + CC(F)c1c[c]cnc1C(=O)OCN(C)C | 4.446
C-H: [CH2]COc1cnc(C(=O)OCN(C)C)c(C(C)F)c1 + [H] (hydrogen atom) | 4.422
C-O: CCOc1cnc([C]=O)c(C(C)F)c1 + CN(C)C[O] | 4.272
C-C: CCOc1cn[c]c(C(C)F)c1 + CN(C)CO[C]=O | 4.256
C-H: C[CH]Oc1cnc(C(=O)OCN(C)C)c(C(C)F)c1 + [H] (hydrogen atom) | 4.176
C-H: CCOc1cnc(C(=O)O[CH]N(C)C)c(C(C)F)c1 + [H] (hydrogen atom) | 4.120
C-H: [CH2]N(C)COC(=O)c1ncc(OCC)cc1C(C)F + [H] (hydrogen atom) | 4.093
C-H: CCOc1cnc(C(=O)OCN(C)C)c([C](C)F)c1 + [H] (hydrogen atom) | 3.959
C-C: [CH3] (methyl radical) + [CH2]Oc1cnc(C(=O)OCN(C)C)c(C(C)F)c1 | 3.850
C-O: CCOc1cnc(C([O])=O)c(C(C)F)c1 + [CH2]N(C)C | 3.643
C-N: [CH2]OC(=O)c1ncc(OCC)cc1C(C)F + C[N]C | 3.632
C-N: CCOc1cnc(C(=O)OC[N]C)c(C(C)F)c1 + [CH3] (methyl radical) | 3.539
C-C: CCOc1cnc(C(=O)OCN(C)C)c([CH]F)c1 + [CH3] (methyl radical) | 3.508
C-O: [CH2]C (ethyl radical) + CC(F)c1cc([O])cnc1C(=O)OCN(C)C | 3.014

COC(=O)c1cc(C)ccn1:

C-H: COC(=O)c1[c]c(C)ccn1 + [H] (hydrogen atom) | 4.974
C-H: COC(=O)c1cc(C)[c]cn1 + [H] (hydrogen atom) | 4.918
C-H: COC(=O)c1cc(C)c[c]n1 + [H] (hydrogen atom) | 4.657
C-C: COC(=O)c1c[c]ccn1 + [CH3] (methyl radical) | 4.506
C-O: C[O] (methoxy radical) + Cc1ccnc([C]=O)c1 | 4.351
C-C: CO[C]=O + Cc1c[c]ncc1 | 4.350
C-H: [CH2]OC(=O)c1cc(C)ccn1 + [H] (hydrogen atom) | 4.294
C-H: [CH2]c1ccnc(C(=O)OC)c1 + [H] (hydrogen atom) | 3.945
C-O: [CH3] (methyl radical) + Cc1ccnc(C([O])=O)c1 | 3.783